Computed isomers (gas phase, 298.15 K)

**C8H12OS (±0.5 kcal/mol)**

isomer,enthalpy above the lowest of these (kcal/mol)
C#C[C@H]1CCC[C@H](SC)O1,37.0
C#CCCSCCC(C)=O,31.8
C=CC[C@H]1CC[C@H](S)C1=O,2.6
C=C(C)[C@H]1CC[C@@H](S)C1=O,0.0

**C10H9ClO (±0.2 kcal/mol)**

isomer,enthalpy above the lowest of these (kcal/mol)
O=Cc1cccc(/C=C\CCl)c1,1.3
O=Cc1cccc(/C=C/CCl)c1,0.0

**C7H8BrNO (±0.5 kcal/mol)**

isomer,enthalpy above the lowest of these (kcal/mol)
C=CO[C@H](/C=C\Br)CC#N,40.6
C=C[C@H](Br)O/C=C\CC#N,40.4
C=CO[C@H](Br)/C=C/CC#N,39.6
C/N=C(/CBr)c1ccco1,26.3
NC(=O)/C=C/C=C/C=C\Br,16.3
BrCOCc1ccncc1,12.9
OC[C@H](Br)c1ccncc1,3.7
N#CC[C@H]1CC[C@@H](Br)C1=O,2.2
O[C@H](CBr)c1ccncc1,2.1
NC(=O)[C@@H]1C=C[C@H](Br)C=C1,1.3
N#C[C@H]1C[C@H](Br)CCC1=O,0.2
N#C[C@H]1CCC(=O)[C@H](Br)C1,0.0

**C3H3F3N2O4 (±0.2 kcal/mol)**

isomer,enthalpy above the lowest of these (kcal/mol)
O=[N+]([O-])C/C(=N/O)OC(F)(F)F,0.2
O=[N+]([O-])C/C(=N\O)OC(F)(F)F,0.0